Enthalpies of homolysis (computed, gas phase, 298.15 K, ±0.4 kcal/mol)

**CC(C[N+](=O)[O-])C1CC1**

bond	radicals formed	enthalpy of homolysis (kcal/mol)
C-H	CC(C[N+](=O)[O-])C1[CH]C1 + hydrogen atom, [H]	109.2
C-H	CC(C[N+](=O)[O-])[C]1CC1 + hydrogen atom, [H]	106.8
C-H	[CH2]C(C[N+](=O)[O-])C1CC1 + hydrogen atom, [H]	102.5
C-C	C[CH]C[N+](=O)[O-] + [CH]1CC1	98.3
C-H	CC([CH][N+](=O)[O-])C1CC1 + hydrogen atom, [H]	97.6
C-H	C[C](C[N+](=O)[O-])C1CC1 + hydrogen atom, [H]	95.2
C-C	C[CH]C1CC1 + [CH2][N+](=O)[O-]	88.8
C-C	methyl radical, [CH3] + O=[N+]([O-])C[CH]C1CC1	87.2
C-N	[CH2]C(C)C1CC1 + O=[N+][O-]	63.1

**CC(Cl)CC(C)(C)C**

bond	radicals formed	enthalpy of homolysis (kcal/mol)
C-H	[CH2]C(C)(C)CC(C)Cl + hydrogen atom, [H]	101.7
C-H	[CH2]C(Cl)CC(C)(C)C + hydrogen atom, [H]	100.8
C-H	CC(Cl)[CH]C(C)(C)C + hydrogen atom, [H]	96.9
C-H	C[C](Cl)CC(C)(C)C + hydrogen atom, [H]	94.2
C-C	methyl radical, [CH3] + CC(C)(C)C[CH]Cl	86.2
C-C	C[CH]Cl + [CH2]C(C)(C)C	86.0
C-C	C[C](C)CC(C)Cl + methyl radical, [CH3]	84.6
C-C	[CH2]C(C)Cl + tert-butyl radical, C[C](C)C	84.1
C-Cl	C[CH]CC(C)(C)C + chlorine atom, [Cl]	83.3

**CC(Cl)CN(C)C**

bond	radicals formed	enthalpy of homolysis (kcal/mol)
C-H	[CH2]C(Cl)CN(C)C + hydrogen atom, [H]	101.8
C-H	C[C](Cl)CN(C)C + hydrogen atom, [H]	95.5
C-H	[CH2]N(C)CC(C)Cl + hydrogen atom, [H]	92.5
C-H	CC(Cl)[CH]N(C)C + hydrogen atom, [H]	89.1
C-C	methyl radical, [CH3] + CN(C)C[CH]Cl	89.0
C-Cl	C[CH]CN(C)C + chlorine atom, [Cl]	84.7
C-C	C[CH]Cl + [CH2]N(C)C	79.3
C-N	[CH2]C(C)Cl + C[N]C	78.7
C-N	C[N]CC(C)Cl + methyl radical, [CH3]	77.3

**CC(Cl)CS**

bond	radicals formed	enthalpy of homolysis (kcal/mol)
C-H	[CH2]C(Cl)CS + hydrogen atom, [H]	101.8
C-H	C[C](Cl)CS + hydrogen atom, [H]	94.9
C-H	CC(Cl)[CH]S + hydrogen atom, [H]	93.4
C-C	methyl radical, [CH3] + SC[CH]Cl	88.1
S-H	CC(Cl)C[S] + hydrogen atom, [H]	87.1
C-Cl	C[CH]CS + chlorine atom, [Cl]	84.1
C-C	C[CH]Cl + [CH2]S	82.0
C-S	[CH2]C(C)Cl + sulfanyl radical, [SH]	74.5

**CC(F)CS**

bond	radicals formed	enthalpy of homolysis (kcal/mol)
C-F	C[CH]CS + fluorine atom, [F]	113.8
C-H	[CH2]C(F)CS + hydrogen atom, [H]	103.1
C-H	C[C](F)CS + hydrogen atom, [H]	96.9
C-H	CC(F)[CH]S + hydrogen atom, [H]	94.3
C-C	methyl radical, [CH3] + F[CH]CS	91.6
S-H	CC(F)C[S] + hydrogen atom, [H]	87.4
C-C	C[CH]F + [CH2]S	85.2
C-S	[CH2]C(C)F + sulfanyl radical, [SH]	75.9

**CC(N)CC(N)=O**

bond	radicals formed	enthalpy of homolysis (kcal/mol)
N-H	CC(N)CC([NH])=O + hydrogen atom, [H]	112.7
C-H	[CH2]C(N)CC(N)=O + hydrogen atom, [H]	102.3
N-H	CC([NH])CC(N)=O + hydrogen atom, [H]	100.8
C-N	CC(N)C[C]=O + amino radical, [NH2]	99.5
C-H	CC(N)[CH]C(N)=O + hydrogen atom, [H]	96.1
C-H	C[C](N)CC(N)=O + hydrogen atom, [H]	91.1
C-C	[CH2]C(C)N + N[C]=O	89.9
C-N	C[CH]CC(N)=O + amino radical, [NH2]	88.0
C-C	methyl radical, [CH3] + N[CH]CC(N)=O	83.3
C-C	C[CH]N + [CH2]C(N)=O	81.7

**CC(N)CCN**

bond	radicals formed	enthalpy of homolysis (kcal/mol)
C-H	[CH2]C(N)CCN + hydrogen atom, [H]	101.9
N-H	CC([NH])CCN + hydrogen atom, [H]	100.3
N-H	CC(N)CC[NH] + hydrogen atom, [H]	99.9
C-H	CC(N)[CH]CN + hydrogen atom, [H]	99.7
C-H	CC(N)C[CH]N + hydrogen atom, [H]	91.7
C-H	C[C](N)CCN + hydrogen atom, [H]	89.7
C-N	C[CH]CCN + amino radical, [NH2]	86.1
C-N	[CH2]CC(C)N + amino radical, [NH2]	85.3
C-C	methyl radical, [CH3] + N[CH]CCN	83.4
C-C	C[CH]N + [CH2]CN	83.0
C-C	[CH2]C(C)N + [CH2]N	82.9

**CC(N)CN(C)C**

bond	radicals formed	enthalpy of homolysis (kcal/mol)
C-H	[CH2]C(N)CN(C)C + hydrogen atom, [H]	102.1
N-H	CC([NH])CN(C)C + hydrogen atom, [H]	100.7
C-H	CC(N)[CH]N(C)C + hydrogen atom, [H]	94.0
C-H	[CH2]N(C)CC(C)N + hydrogen atom, [H]	93.3
C-H	C[C](N)CN(C)C + hydrogen atom, [H]	89.8
C-N	C[CH]CN(C)C + amino radical, [NH2]	86.9
C-C	methyl radical, [CH3] + CN(C)C[CH]N	82.0
C-N	[CH2]C(C)N + C[N]C	81.0
C-N	C[N]CC(C)N + methyl radical, [CH3]	77.7
C-C	C[CH]N + [CH2]N(C)C	75.5